## Bond dissociation enthalpies (computed, isolated molecules, 298.15 K, ±0.5 kcal/mol)

### COP(=O)(O)OCC=O

bond: radicals formed; bond dissociation enthalpy (kcal/mol)
C-O: [CH3] + [O]P(=O)(O)OCC=O; 93.6
O-P: C[O] + O=CCO[P](=O)O; 114.7
O-P: CO[P](=O)OCC=O + [OH]; 127.3
O-P: CO[P](=O)O + [O]CC=O; 115.6
C-O: COP([O])(=O)O + [CH2]C=O; 86.1
C-C: [CH2]OP(=O)(O)OC + [CH]=O; 84.7
C-H: [CH2]OP(=O)(O)OCC=O + [H]; 99.9
O-H: COP([O])(=O)OCC=O + [H]; 118.9
C-H: COP(=O)(O)O[CH]C=O + [H]; 87.5
C-H: COP(=O)(O)OC[C]=O + [H]; 91.7

### COP(=O)(O)OCCF

C-O: [CH3] + [O]P(=O)(O)OCCF; 91.6
O-P: C[O] + O=[P](O)OCCF; 113.3
O-P: CO[P](=O)OCCF + [OH]; 124.2
O-P: CO[P](=O)O + [O]CCF; 113.8
C-O: COP([O])(=O)O + [CH2]CF; 92.9
C-C: [CH2]OP(=O)(O)OC + [CH2]F; 92.2
C-F: [CH2]COP(=O)(O)OC + [F]; 113.1
C-H: [CH2]OP(=O)(O)OCCF + [H]; 100.2
O-H: COP([O])(=O)OCCF + [H]; 115.9
C-H: COP(=O)(O)O[CH]CF + [H]; 98.0
C-H: COP(=O)(O)OC[CH]F + [H]; 100.2

### COP(=O)(O)OCCN

C-O: [CH3] + NCCOP([O])(=O)O; 89.5
O-P: C[O] + NCCO[P](=O)O; 113.9
O-P: CO[P](=O)OCCN + [OH]; 126.9
O-P: CO[P](=O)O + NCC[O]; 117.4
C-O: COP([O])(=O)O + [CH2]CN; 98.3
C-C: [CH2]OP(=O)(O)OC + [CH2]N; 88.6
C-N: [CH2]COP(=O)(O)OC + [NH2]; 91.7
C-H: [CH2]OP(=O)(O)OCCN + [H]; 100.0
O-H: COP([O])(=O)OCCN + [H]; 114.4
C-H: COP(=O)(O)O[CH]CN + [H]; 98.4
C-H: COP(=O)(O)OC[CH]N + [H]; 92.4
N-H: COP(=O)(O)OCC[NH] + [H]; 102.3

### COP(=O)(O)OCN

C-O: [CH3] + NCOP([O])(=O)O; 89.2
O-P: C[O] + NCO[P](=O)O; 112.0
O-P: CO[P](=O)OCN + [OH]; 123.7
O-P: CO[P](=O)O + NC[O]; 112.9
C-O: COP([O])(=O)O + [CH2]N; 91.3
C-N: [CH2]OP(=O)(O)OC + [NH2]; 92.3
C-H: [CH2]OP(=O)(O)OCN + [H]; 99.7
O-H: COP([O])(=O)OCN + [H]; 113.5
C-H: COP(=O)(O)O[CH]N + [H]; 98.0
N-H: COP(=O)(O)OC[NH] + [H]; 103.6